Computed reaction enthalpies from bond strengths (isolated molecules, 298.15 K, bond dissociation enthalpies in kcal/mol, ±0.5 kcal/mol)

O=C(O)CCOC(=O)C=CS + C → CC=CC(=O)OCCC(=O)O + S: ΔH 0.6 kcal/mol
  broken: C-S in O=C(O)CCOC(=O)C=CS 91.4, C-H in C 104.7
  formed: C-C in CC=CC(=O)OCCC(=O)O 104.6, S-H in S 90.9

O=CC=CC(=O)OCc1ccc(C(F)(F)F)cc1 + CCl → COC(=O)C=CC=O + FC(F)(F)c1ccc(CCl)cc1: ΔH 0.9 kcal/mol
  broken: O-C in O=CC=CC(=O)OCc1ccc(C(F)(F)F)cc1 77.8, C-Cl in CCl 83.6
  formed: O-C in COC(=O)C=CC=O 89.5, C-Cl in FC(F)(F)c1ccc(CCl)cc1 71.0

C#CCC=CC=C=O + Br → C#CCC=CBr + C=C=O: ΔH 8.3 kcal/mol
  broken: C-C in C#CCC=CC=C=O 108.1, Br-H in Br 87.2
  formed: C-Br in C#CCC=CBr 81.0, C-H in C=C=O 106.0